**Bonds broken and formed, computed (gas phase, 298.15 K, bond dissociation enthalpies in kcal/mol, from a machine-learned potential, ±0.5 kcal/mol)**

CC(=O)Nc1ccc(C(C)=O)s1 + S -> CS + CC(=O)c1ccc(NC=O)s1; broken C-C in CC(=O)Nc1ccc(C(C)=O)s1 89.7, S-H in S 90.9; formed C-S in CS 74.4, C-H in CC(=O)c1ccc(NC=O)s1 95.1; ΔH 180.6 - 169.5 = 11.1 kcal/mol

C=CCCPC#N + Cl -> C=CC(Cl)CPC#N + [H][H]; broken C-H in C=CCCPC#N 85.3, Cl-H in Cl 103.0; formed C-Cl in C=CC(Cl)CPC#N 68.6, H-H in [H][H] 104.1; ΔH 188.3 - 172.7 = 15.6 kcal/mol